## Vibrations (computed, isolated molecules, harmonic)

### CCOC[Si](C)(C)N(N)c1ncns1, C7H16N4OSSi

Vibrational wavenumbers, cm⁻¹: 16, 41, 52, 73, 81, 102, 128, 142, 165, 171, 177, 196, 208, 223, 237, 254, 284, 317, 358, 375, 410, 443, 529, 559, 657, 668, 700, 704, 717, 728, 754, 784, 819, 827, 830, 873, 883, 891, 902, 927, 997, 1035, 1133, 1159, 1164, 1188, 1225, 1235, 1290, 1294, 1301, 1303, 1305, 1316, 1332, 1401, 1433, 1452, 1462, 1467, 1474, 1484, 1494, 1495, 1509, 1532, 1550, 1674, 2972, 2992, 3015, 3029, 3031, 3033, 3047, 3109, 3111, 3127, 3129, 3131, 3150, 3215, 3461, 3572
Zero-point energy: 151.6 kcal/mol
Entropy at 298.15 K (vibrations below 60 cm^-1 counted as 60): 563.0 J/(mol K)
Rotational constants (GHz): 0.661, 0.410, 0.324

### C=C[C@H](S/C=C\C1CCC1)[S@](C)=O, C10H16OS2

Vibrational wavenumbers, cm⁻¹: 11, 33, 57, 75, 87, 106, 136, 160, 190, 192, 206, 233, 274, 305, 333, 369, 425, 488, 495, 551, 588, 641, 683, 722, 741, 767, 791, 797, 823, 912, 941, 945, 949, 954, 958, 977, 987, 995, 1032, 1042, 1097, 1105, 1106, 1138, 1193, 1208, 1229, 1254, 1259, 1267, 1271, 1277, 1291, 1318, 1326, 1335, 1394, 1452, 1457, 1467, 1482, 1492, 1516, 1648, 1683, 3051, 3055, 3056, 3067, 3072, 3080, 3114, 3122, 3130, 3137, 3150, 3160, 3162, 3163, 3189, 3244
Zero-point energy: 150.4 kcal/mol
Entropy at 298.15 K (vibrations below 60 cm^-1 counted as 60): 523.3 J/(mol K)
Rotational constants (GHz): 0.977, 0.354, 0.349

### OCCCOCc1ccc(Cl)cc1, C10H13ClO2

Vibrational wavenumbers, cm⁻¹: 22, 25, 50, 87, 128, 147, 224, 267, 284, 306, 348, 366, 399, 413, 461, 502, 535, 568, 641, 674, 730, 810, 825, 844, 848, 909, 926, 955, 968, 987, 1032, 1037, 1063, 1118, 1120, 1126, 1134, 1160, 1197, 1234, 1238, 1248, 1288, 1305, 1316, 1337, 1379, 1390, 1400, 1431, 1444, 1465, 1474, 1500, 1518, 1530, 1532, 1624, 1648, 2983, 2998, 3012, 3037, 3047, 3093, 3095, 3097, 3178, 3185, 3213, 3214, 3774
Zero-point energy: 135.0 kcal/mol
Entropy at 298.15 K (vibrations below 60 cm^-1 counted as 60): 473.4 J/(mol K)
Rotational constants (GHz): 1.335, 0.320, 0.287

### Cc1nsnc1[P@](C)CNC(=O)c1ccsc1, C10H12N3OPS2

Vibrational wavenumbers, cm⁻¹: 20, 23, 34, 43, 75, 110, 120, 125, 161, 178, 194, 212, 230, 241, 305, 313, 323, 373, 427, 452, 466, 512, 533, 542, 603, 613, 636, 676, 699, 708, 711, 748, 757, 768, 827, 833, 843, 851, 868, 890, 892, 910, 921, 976, 1023, 1061, 1065, 1102, 1108, 1160, 1233, 1254, 1297, 1310, 1322, 1334, 1372, 1415, 1418, 1441, 1452, 1461, 1474, 1482, 1494, 1520, 1536, 1583, 1718, 3040, 3045, 3068, 3113, 3130, 3132, 3137, 3153, 3204, 3255, 3260, 3640
Zero-point energy: 133.7 kcal/mol
Entropy at 298.15 K (vibrations below 60 cm^-1 counted as 60): 567.9 J/(mol K)
Rotational constants (GHz): 0.586, 0.197, 0.167

### COc1ccc([S@](C)=O)o1, C6H8O3S

Vibrational wavenumbers, cm⁻¹: 59, 69, 122, 130, 200, 227, 239, 281, 310, 375, 405, 436, 576, 630, 681, 692, 702, 755, 862, 939, 958, 973, 986, 1032, 1104, 1118, 1174, 1189, 1213, 1245, 1306, 1333, 1411, 1457, 1471, 1474, 1503, 1515, 1572, 1644, 3037, 3050, 3111, 3158, 3166, 3179, 3263, 3284
Zero-point energy: 85.2 kcal/mol
Entropy at 298.15 K (vibrations below 60 cm^-1 counted as 60): 421.2 J/(mol K)
Rotational constants (GHz): 2.985, 0.623, 0.577

### C=C(C)/C=C/N(C)CC(C)=O, C9H15NO

Vibrational wavenumbers, cm⁻¹: 53, 62, 66, 102, 148, 150, 177, 202, 225, 246, 276, 336, 361, 419, 433, 476, 520, 534, 555, 577, 712, 792, 848, 864, 884, 891, 939, 968, 1003, 1016, 1046, 1066, 1074, 1107, 1152, 1195, 1246, 1272, 1321, 1340, 1353, 1380, 1389, 1397, 1417, 1450, 1460, 1465, 1476, 1482, 1491, 1498, 1507, 1523, 1661, 1696, 1776, 2991, 3003, 3030, 3048, 3074, 3088, 3090, 3120, 3131, 3132, 3146, 3166, 3171, 3180, 3237
Zero-point energy: 141.1 kcal/mol
Entropy at 298.15 K (vibrations below 60 cm^-1 counted as 60): 471.7 J/(mol K)
Rotational constants (GHz): 1.391, 0.701, 0.533